Computed proton affinities (gas phase, 298.15 K, ±3 kJ/mol)

**CC(=O)Oc1ccc(C(C)C)cc1C(C)=O**

{"ion_formed": "CC(=O)Oc1ccc(C(C)C)cc1C(C)=[OH+]", "atom": "O", "proton_affinity_kj_per_mol": 896.4}

**CC(=O)Oc1ccc(C(C)C)cc1CO**

{"ion_formed": "CC(=O)Oc1ccc(C(C)C)cc1C[OH2+]", "atom": "O", "proton_affinity_kj_per_mol": 879.0}
{"ion_formed": "CC(=[OH+])Oc1ccc(C(C)C)cc1CO", "atom": "O", "proton_affinity_kj_per_mol": 877.5}
{"ion_formed": "CC(=O)[OH+]c1ccc(C(C)C)cc1CO", "atom": "O", "proton_affinity_kj_per_mol": 821.3}